Enthalpies of isomers, calculated (isolated molecules, 298.15 K):

C14H16N8O2 (±4 kJ/mol):

{"isomer": "O=C(Nc1nnc[nH]1)Nc1cc(Cc2cnn[nH]2)ccc1CCO", "relative_enthalpy_kj_per_mol": 0}
{"isomer": "CO[C@H](Cc1nnn[nH]1)c1ccccc1NC(=O)Nc1ccn[nH]1", "relative_enthalpy_kj_per_mol": 84}

C5H7BrO (±0.7 kJ/mol):

{"isomer": "C=COC/C=C\\Br", "relative_enthalpy_kj_per_mol": 0}
{"isomer": "C=COC/C=C/Br", "relative_enthalpy_kj_per_mol": 2}

C12H15N3O7S (±1.4 kJ/mol):

{"isomer": "C[C@H]1CO[C@@]2(S(=O)(=O)c3cnncc3O)COC[C@@]2([N+](=O)[O-])C1", "relative_enthalpy_kj_per_mol": 0}
{"isomer": "C[C@H]1CO[C@]2(S(=O)(=O)c3cnncc3O)COC[C@]2([N+](=O)[O-])C1", "relative_enthalpy_kj_per_mol": 0}
{"isomer": "C[C@H]1CO[C@]2(S(=O)(=O)c3cnncc3O)COC[C@@]2([N+](=O)[O-])C1", "relative_enthalpy_kj_per_mol": 32}
{"isomer": "C[C@H]1CO[C@@]2(S(=O)(=O)c3cnncc3O)COC[C@]2([N+](=O)[O-])C1", "relative_enthalpy_kj_per_mol": 42}

C15H16O2 (±3 kJ/mol):

{"isomer": "CC(C)(C)c1cccc2ccc(C(=O)O)cc12", "relative_enthalpy_kj_per_mol": 0}
{"isomer": "Cc1ccc(C[C@H](O)Oc2ccccc2)cc1", "relative_enthalpy_kj_per_mol": 97}
{"isomer": "COc1ccc([C@H](O)Cc2ccccc2)cc1", "relative_enthalpy_kj_per_mol": 138}
{"isomer": "C=C/C=C(/C(=O)C1CC1)c1ccc(OC)cc1", "relative_enthalpy_kj_per_mol": 309}

C7H9NO2S2 (±2 kJ/mol):

{"isomer": "CSc1ccccc1S(N)(=O)=O", "relative_enthalpy_kj_per_mol": 0}
{"isomer": "O=S(=O)(NCS)c1ccccc1", "relative_enthalpy_kj_per_mol": 24}
{"isomer": "CSc1ccc(S(C)(=O)=O)cn1", "relative_enthalpy_kj_per_mol": 26}
{"isomer": "CSc1cccc(S(C)(=O)=O)n1", "relative_enthalpy_kj_per_mol": 26}
{"isomer": "CSc1ncccc1S(C)(=O)=O", "relative_enthalpy_kj_per_mol": 33}
{"isomer": "CSc1ccnc(S(C)(=O)=O)c1", "relative_enthalpy_kj_per_mol": 34}
{"isomer": "CSc1ccc(S(C)(=O)=O)nc1", "relative_enthalpy_kj_per_mol": 42}
{"isomer": "CSc1cnccc1S(C)(=O)=O", "relative_enthalpy_kj_per_mol": 52}
{"isomer": "CSc1cccnc1S(C)(=O)=O", "relative_enthalpy_kj_per_mol": 56}
{"isomer": "CS(=O)(=O)[C@H]1N[C@@H]1c1cccs1", "relative_enthalpy_kj_per_mol": 134}
{"isomer": "C[S@](=O)[C@H](Cc1cccs1)N=O", "relative_enthalpy_kj_per_mol": 301}

C11H17N2P (±3 kJ/mol):

{"isomer": "C/N=C(\\Cc1ccc(N)cc1)P(C)C", "relative_enthalpy_kj_per_mol": 0}
{"isomer": "CN(/C=C/c1ccncc1)CP(C)C", "relative_enthalpy_kj_per_mol": 43}

C10H9NOS (±1 kJ/mol):

{"isomer": "CC#C/C=N\\C(=O)Cc1cccs1", "relative_enthalpy_kj_per_mol": 0}
{"isomer": "CC#C/C=N/C(=O)Cc1cccs1", "relative_enthalpy_kj_per_mol": 5}

C14H12F2 (±3 kJ/mol):

{"isomer": "FC(F)c1ccc(Cc2ccccc2)cc1", "relative_enthalpy_kj_per_mol": 0}
{"isomer": "Fc1ccc([C@H](F)Cc2ccccc2)cc1", "relative_enthalpy_kj_per_mol": 15}
{"isomer": "Fc1ccc(C[C@H](F)c2ccccc2)cc1", "relative_enthalpy_kj_per_mol": 15}
{"isomer": "FCc1cccc(Cc2ccc(F)cc2)c1", "relative_enthalpy_kj_per_mol": 30}
{"isomer": "FC[C@H](c1ccccc1)c1ccc(F)cc1", "relative_enthalpy_kj_per_mol": 31}